# Computed isomers (isolated molecules, 298.15 K, ±0.9 kJ/mol)

## C4H6ClFO2

isomer: enthalpy above the lowest of these (kJ/mol)
O=C(O)CC[C@H](F)Cl: 0
O=C(O)[C@H](CF)CCl: 19
O=C(O)[C@H](Cl)CCF: 26
O=C(CCl)OCCF: 76
O=C(CF)OCCCl: 76

## C8H15NO

CC[C@H]1C[C@H](N)CCC1=O: 0
CC[C@H]1C[C@@H](N)CCC1=O: 1

## C14H18N6O2S

N#Cc1ncc(C(=O)N[C@H]2CNC[C@@H]3CS[C@H](CO)C[C@H]32)nn1: 0
N#Cc1ncc(C(=O)N[C@H]2CNC[C@H]3CS[C@@H](CO)C[C@@H]32)nn1: 1
N#Cc1ncc(C(=O)N[C@H]2CNC[C@H]3CS[C@H](CO)C[C@H]32)nn1: 9
N#Cc1ncc(C(=O)N[C@H]2CNC[C@@H]3CS[C@H](CO)C[C@@H]32)nn1: 12

## C10H20N2

C1CCN[C@H]2NCCC[C@H]2CC1: 0
C1CCN[C@H]2NCCC[C@@H]2CC1: 2

## C9H7NO4

O=C(O)c1cccc(/C=C/[N+](=O)[O-])c1: 0
O=C(O)c1cccc(/C=C\[N+](=O)[O-])c1: 22

## C7H15NO2

COCN(C)/C=C/CCO: 0
COCN(C)/C=C\CCO: 14

## C8H15NO2

C=C[C@H](CO)N/C=C\COC: 0
C=C[C@H](CO)N/C=C/COC: 9

## C8H12O2

C[C@H]1C=CCC[C@@H]1C(=O)O: 0
C[C@H]1C=CCC[C@H]1C(=O)O: 3